# Computed geometry (gas phase, Å, at the energy minimum)

## O=C(N[C@H]1CCCCNCC1)[C@H]1CCCC[C@H]1Cl, C14H25ClN2O

Rotational constants (GHz): 0.784, 0.192, 0.181

43
C14H25ClN2O
C 0.0858 2.1289 0.3491
H 0.3976 -4.8306 -0.4972
C 1.8174 -3.4986 2.3654
C -0.1137 -2.8660 0.2341
H 1.1836 -3.9944 3.1076
H -0.1348 4.4766 -3.1002
C -0.1112 -2.0945 1.5502
H -0.7578 -2.6196 2.2614
C 1.0244 3.3052 -1.7487
Cl 2.4117 -1.1097 1.1893
N -0.8951 -0.1197 0.3227
C 1.7897 -4.2912 1.0638
H 0.5395 -2.3685 -0.4889
H 1.2230 -1.5611 3.1434
C 1.0560 2.0759 -0.8405
H -1.8192 4.7521 -1.7685
O -0.8170 -0.0686 2.5833
C -1.9112 1.4590 -1.1611
H -1.1218 -2.8815 -0.1827
H -3.1572 3.1517 -0.7403
H -1.8754 1.5557 0.9873
H -0.5796 -0.6185 -0.4906
C -0.2880 3.5989 -2.4694
C 0.3935 -4.2903 0.4498
H -0.1892 3.1628 0.5462
H -1.2506 1.1165 -1.9626
H -2.9735 2.7648 -2.4513
H 1.8087 3.2059 -2.5045
H 2.0730 1.9787 -0.4583
H -0.2967 -4.8184 1.1145
H 0.8887 1.1713 -1.4350
C -2.4318 2.8471 -1.4972
H 2.1199 -5.3132 1.2511
N -1.3916 3.8670 -1.5441
H -2.7655 0.7789 -1.1644
C 1.2725 -2.0913 2.1970
C -1.1944 1.3034 0.1742
C -0.6403 -0.6660 1.5323
H -0.5384 2.7767 -3.1500
H 2.8253 -3.4529 2.7760
H 1.2736 4.1831 -1.1474
H 0.5732 1.7442 1.2451
H 2.4972 -3.8498 0.3590

## O=C(N[C@H]1CCCCNCC1)[C@H]1CCCC[C@@H]1Cl, C14H25ClN2O

Rotational constants (GHz): 0.805, 0.171, 0.151

43
C14H25ClN2O
H 5.1227 -2.9104 -2.2505
C -4.2560 0.3064 0.9208
H 5.4837 -0.8066 -0.9467
C -3.0048 -0.2025 0.2041
C 0.9664 0.1740 -0.8257
H -1.5579 3.4734 2.0412
C -2.1138 0.8964 -0.3933
H -0.0922 1.5625 2.3851
H -4.8631 -0.5513 1.2239
H -2.4230 -0.8443 0.8733
H 2.8244 -3.4055 -3.1150
H 0.8758 -2.2506 -2.0638
H 2.8940 -3.5206 -1.3648
C 2.9609 -2.8216 -2.2041
H -1.9730 2.5293 3.4723
H -3.5242 0.6264 2.9329
H -2.6984 1.8039 -0.5274
C 4.3334 -2.1599 -2.1975
H -5.0261 1.4370 2.5539
C 3.4120 -0.2796 -0.8318
H -0.4356 2.1539 0.0204
C -1.9804 2.5228 2.3721
C 1.8588 -1.7773 -2.0878
C 2.0278 -0.9137 -0.8326
C -0.8640 1.2353 0.4263
H -4.8515 0.8773 0.2039
N -3.3318 2.4293 1.8345
H 4.4342 -1.5272 -3.0835
C -4.0441 1.1881 2.1477
H -3.3418 -0.8572 -0.6009
H 3.4648 0.4471 -1.6416
H -3.8631 3.2208 2.1625
O 0.8683 0.9635 -1.7533
H -1.4355 0.4454 2.3389
H -1.7535 0.5953 -1.3769
C 4.5182 -1.3114 -0.9425
C -1.0695 1.3902 1.9279
Cl 3.6376 0.6756 0.6789
H 1.9386 -1.5429 0.0585
H 4.4894 -1.9496 -0.0556
H 1.8729 -1.1145 -2.9553
H 0.3752 -0.3993 1.0250
N 0.1442 0.1922 0.2465